Binding of pairs of molecules, computed (isolated molecules, best geometry found, against the relaxed molecules far apart, from a machine-learned potential, ±0.1 kcal/mol)

{"pair": "CSC#[N+][O-] with c1cnc[nH]1", "interaction_energy_kcal_per_mol": -9.1, "closest_contact": "O···H 2.11 Å"}
{"pair": "CC#C[C@@H](C)F with ethanol, CCO", "interaction_energy_kcal_per_mol": -5.2, "closest_contact": "C···H 2.32 Å"}
{"pair": "NCC1C=C1 with benzene, c1ccccc1", "interaction_energy_kcal_per_mol": -3.4, "closest_contact": "H···H 2.64 Å"}
{"pair": "dimethylamine, CNC with toluene, Cc1ccccc1", "interaction_energy_kcal_per_mol": -4.6, "closest_contact": "H···C 2.68 Å"}

17
CSC#[N+][O-] and c1cnc[nH]1, interaction energy -9.1 kcal/mol
C 2.1252 0.9953 0.2400
S 1.4458 2.6715 0.1122
C -0.1777 2.3422 0.3957
N -1.3017 2.1134 0.5764
O -2.4791 1.8341 0.7474
H 1.9538 0.5992 1.2357
H 3.1925 1.1151 0.0681
H 1.6929 0.3490 -0.5181
C -0.8369 -1.7689 0.5761
C 0.1810 -2.1828 -0.2386
N 0.1728 -1.4735 -1.4188
C -0.8442 -0.6476 -1.3102
N -1.4922 -0.7908 -0.1279
H -1.1525 -2.0784 1.5549
H 0.9102 -2.9504 -0.0502
H -1.1545 0.0689 -2.0511
H -2.2353 -0.1961 0.2083

22
CC#C[C@@H](C)F and CCO, interaction energy -5.2 kcal/mol
C 2.7839 0.7365 0.4303
C 1.3962 1.1881 0.4553
C 0.2413 1.5390 0.4720
C -1.1578 1.9693 0.4697
C -1.8726 1.6388 -0.8218
F -1.8267 1.3389 1.5191
H 3.0223 0.2015 1.3475
H 3.4607 1.5837 0.3426
H 2.9492 0.0676 -0.4128
H -1.2069 3.0388 0.6751
H -1.3850 2.1427 -1.6541
H -2.9061 1.9711 -0.7594
H -1.8493 0.5659 -0.9999
C -0.9297 -2.1964 0.3834
C 0.3955 -2.2415 -0.3497
O 0.4847 -1.2585 -1.3712
H -0.9866 -2.9963 1.1220
H -1.7527 -2.3150 -0.3196
H -1.0535 -1.2473 0.9052
H 0.5227 -3.1986 -0.8519
H 1.2225 -2.1302 0.3597
H 0.4477 -0.3980 -0.9416

24
NCC1C=C1 and c1ccccc1, interaction energy -3.4 kcal/mol
N 1.2232 1.4229 0.2443
C 0.0880 2.0815 -0.3983
C -0.9357 2.4650 0.6399
C -2.0382 1.5161 1.0321
C -2.4026 2.5297 0.3117
H 1.9460 1.2271 -0.4354
H 0.9292 0.5230 0.6058
H 0.4607 2.9821 -0.8912
H -0.4047 1.4657 -1.1623
H -0.5415 3.1312 1.4039
H -2.2966 0.6273 1.5756
H -3.1821 3.0858 -0.1739
C 1.8074 -1.9771 -0.9110
C 0.6347 -1.6811 -1.5992
C -0.5769 -1.6252 -0.9181
C -0.6152 -1.8685 0.4515
C 0.5577 -2.1623 1.1409
C 1.7697 -2.2154 0.4594
H 2.7486 -2.0211 -1.4411
H 0.6653 -1.4935 -2.6633
H -1.4878 -1.3916 -1.4509
H -1.5580 -1.8335 0.9795
H 0.5275 -2.3483 2.2051
H 2.6812 -2.4398 0.9950